# Conformers, calculated (gas phase, atoms numbered as in the SMILES, hydrogens last, from a machine-learned potential, ±0.1 kcal/mol)

## C=CCCO/C=C\C(=O)OC

{"conformer": "1", "shape": "C1-C2-C3-C4 120°; C2-C3-C4-O5 61°; C3-C4-O5-C6 177°; C4-O5-C6-C7 174°; C6-C7-C8-O9 -1°", "energy_above_the_lowest_kcal_per_mol": 0.00}
{"conformer": "2", "shape": "C1-C2-C3-C4 124°; C2-C3-C4-O5 58°; C3-C4-O5-C6 81°; C4-O5-C6-C7 -156°; C6-C7-C8-O9 7°", "energy_above_the_lowest_kcal_per_mol": 0.38}
{"conformer": "3", "shape": "C1-C2-C3-C4 121°; C2-C3-C4-O5 60°; C3-C4-O5-C6 175°; C4-O5-C6-C7 172°; C6-C7-C8-O9 -179°", "energy_above_the_lowest_kcal_per_mol": 0.57}
{"conformer": "4", "shape": "C1-C2-C3-C4 116°; C2-C3-C4-O5 175°; C3-C4-O5-C6 80°; C4-O5-C6-C7 -172°; C6-C7-C8-O9 -179°", "energy_above_the_lowest_kcal_per_mol": 0.94}
{"conformer": "5", "shape": "C1-C2-C3-C4 119°; C2-C3-C4-O5 -59°; C3-C4-O5-C6 -75°; C4-O5-C6-C7 170°; C6-C7-C8-O9 2°", "energy_above_the_lowest_kcal_per_mol": 1.02}

## C=CCCO/C=C/C(F)(F)F

{"conformer": "1", "shape": "C1-C2-C3-C4 120°; C2-C3-C4-O5 65°; C3-C4-O5-C6 -180°; C4-O5-C6-C7 1°; C6-C7-C8-F9 123°", "energy_above_the_lowest_kcal_per_mol": 0.00}
{"conformer": "2", "shape": "C1-C2-C3-C4 119°; C2-C3-C4-O5 -66°; C3-C4-O5-C6 179°; C4-O5-C6-C7 0°; C6-C7-C8-F9 -2°", "energy_above_the_lowest_kcal_per_mol": 0.33}
{"conformer": "3", "shape": "C1-C2-C3-C4 -2°; C2-C3-C4-O5 70°; C3-C4-O5-C6 179°; C4-O5-C6-C7 1°; C6-C7-C8-F9 0°", "energy_above_the_lowest_kcal_per_mol": 0.74}
{"conformer": "4", "shape": "C1-C2-C3-C4 118°; C2-C3-C4-O5 178°; C3-C4-O5-C6 81°; C4-O5-C6-C7 1°; C6-C7-C8-F9 122°", "energy_above_the_lowest_kcal_per_mol": 1.06}
{"conformer": "5", "shape": "C1-C2-C3-C4 -5°; C2-C3-C4-O5 67°; C3-C4-O5-C6 79°; C4-O5-C6-C7 1°; C6-C7-C8-F9 121°", "energy_above_the_lowest_kcal_per_mol": 1.94}

## C=CCCO/C=C\C(F)(F)F

{"conformer": "1", "shape": "C1-C2-C3-C4 -119°; C2-C3-C4-O5 -63°; C3-C4-O5-C6 178°; C4-O5-C6-C7 -178°; C6-C7-C8-F9 3°", "energy_above_the_lowest_kcal_per_mol": 0.00}
{"conformer": "2", "shape": "C1-C2-C3-C4 -119°; C2-C3-C4-O5 -63°; C3-C4-O5-C6 -175°; C4-O5-C6-C7 -176°; C6-C7-C8-F9 -21°", "energy_above_the_lowest_kcal_per_mol": 0.01}
{"conformer": "3", "shape": "C1-C2-C3-C4 -116°; C2-C3-C4-O5 -177°; C3-C4-O5-C6 176°; C4-O5-C6-C7 174°; C6-C7-C8-F9 4°", "energy_above_the_lowest_kcal_per_mol": 0.28}
{"conformer": "4", "shape": "C1-C2-C3-C4 117°; C2-C3-C4-O5 173°; C3-C4-O5-C6 176°; C4-O5-C6-C7 174°; C6-C7-C8-F9 124°", "energy_above_the_lowest_kcal_per_mol": 0.28}